Conformers, calculated (gas phase, atoms numbered as in the SMILES, hydrogens last, ±0.1 kcal/mol)

C#C[C@@H]1N[C@@H]1OC(C)=O:

{"conformer": "1", "shape": "N4-C5-O6-C7 -158°; C5-O6-C7-C8 177°", "relative_energy_kcal_per_mol": 0.00}
{"conformer": "2", "shape": "N4-C5-O6-C7 -157°; C5-O6-C7-C8 175°", "relative_energy_kcal_per_mol": 0.85}
{"conformer": "3", "shape": "N4-C5-O6-C7 -153°; C5-O6-C7-C8 -2°", "relative_energy_kcal_per_mol": 5.39}
{"conformer": "4", "shape": "N4-C5-O6-C7 84°; C5-O6-C7-C8 3°", "relative_energy_kcal_per_mol": 6.45}

16
C#C[C@@H]1N[C@@H]1OC(C)=O conformer 1, 0.00 kcal/mol
C -2.495 -0.301 -0.901
C -1.955 0.030 0.124
C -1.315 0.440 1.344
N -0.731 1.810 1.438
C 0.147 0.680 1.333
O 0.812 0.553 0.106
C 1.253 -0.706 -0.163
C 1.882 -0.767 -1.519
O 1.132 -1.615 0.611
H -2.979 -0.596 -1.799
H -1.778 0.100 2.259
H -0.805 2.255 0.528
H 0.756 0.439 2.191
H 2.646 0.001 -1.610
H 1.120 -0.571 -2.271
H 2.311 -1.750 -1.672

16
C#C[C@@H]1N[C@@H]1OC(C)=O conformer 2, 0.85 kcal/mol
C 0.658 -1.217 -2.380
C 0.032 -1.449 -1.378
C -0.675 -1.721 -0.154
N -2.027 -1.117 -0.021
C -0.962 -0.626 0.801
O -0.588 0.679 0.466
C 0.672 1.008 0.846
C 1.039 2.368 0.340
O 1.373 0.279 1.495
H 1.197 -1.019 -3.273
H -0.515 -2.702 0.271
H -2.635 -1.729 0.509
H -0.937 -0.832 1.861
H 1.991 2.664 0.765
H 0.264 3.087 0.596
H 1.111 2.329 -0.745

16
C#C[C@@H]1N[C@@H]1OC(C)=O conformer 3, 5.39 kcal/mol
C -1.762 1.815 0.736
C -1.230 1.278 -0.203
C -0.582 0.622 -1.306
N -1.201 -0.586 -1.913
C -0.034 -0.747 -1.092
O -0.259 -1.370 0.135
C 0.563 -1.096 1.197
C 1.708 -0.155 0.951
O 0.328 -1.624 2.243
H -2.241 2.283 1.560
H -0.101 1.269 -2.025
H -2.015 -0.847 -1.364
H 0.865 -1.066 -1.602
H 1.334 0.828 0.674
H 2.341 -0.519 0.143
H 2.287 -0.085 1.865

16
C#C[C@@H]1N[C@@H]1OC(C)=O conformer 4, 6.45 kcal/mol
C -2.650 1.057 1.922
C -2.257 0.490 0.934
C -1.800 -0.203 -0.240
N -0.806 -1.308 -0.095
C -0.399 -0.045 -0.680
O 0.380 0.834 0.068
C 1.739 0.652 0.084
C 2.295 -0.460 -0.762
O 2.399 1.388 0.755
H -2.984 1.564 2.792
H -2.551 -0.398 -0.992
H -0.509 -1.322 0.877
H -0.163 -0.075 -1.734
H 2.170 -0.220 -1.817
H 1.785 -1.402 -0.573
H 3.352 -0.551 -0.540

C#C[C@@H]1N[C@@H]1c1ccc(Cl)cc1:

{"conformer": "1", "shape": "N4-C5-C6-C7 -9°", "relative_energy_kcal_per_mol": 0.00}
{"conformer": "2", "shape": "N4-C5-C6-C7 37°", "relative_energy_kcal_per_mol": 1.06}

C#C[C@@H]1N[C@@H]1c1ccc(N)cc1:

{"conformer": "1", "shape": "N4-C5-C6-C7 -11°; C8-C9-N10-H19 27°", "relative_energy_kcal_per_mol": 0.00}
{"conformer": "2", "shape": "N4-C5-C6-C7 40°; C8-C9-N10-H19 -26°", "relative_energy_kcal_per_mol": 0.52}

C#C[C@@H]1N[C@H]1c1ccc(N)cc1:

{"conformer": "1", "shape": "N4-C5-C6-C7 -168°; C8-C9-N10-H19 27°", "relative_energy_kcal_per_mol": 0.00}
{"conformer": "2", "shape": "N4-C5-C6-C7 125°; C8-C9-N10-H19 27°", "relative_energy_kcal_per_mol": 2.73}

C#C[C@@H]1N[C@@H]1c1ccc(OC)cc1:

{"conformer": "1", "shape": "N4-C5-C6-C7 -9°; C8-C9-O10-C11 0°", "relative_energy_kcal_per_mol": 0.00}
{"conformer": "2", "shape": "N4-C5-C6-C7 36°; C8-C9-O10-C11 0°", "relative_energy_kcal_per_mol": 0.60}
{"conformer": "3", "shape": "N4-C5-C6-C7 42°; C8-C9-O10-C11 180°", "relative_energy_kcal_per_mol": 0.70}

C#C[C@@H]1N[C@H]1c1ccc(OC)cc1:

{"conformer": "1", "shape": "N4-C5-C6-C7 -171°; C8-C9-O10-C11 180°", "relative_energy_kcal_per_mol": 0.00}
{"conformer": "2", "shape": "N4-C5-C6-C7 -168°; C8-C9-O10-C11 -1°", "relative_energy_kcal_per_mol": 0.04}
{"conformer": "3", "shape": "N4-C5-C6-C7 123°; C8-C9-O10-C11 1°", "relative_energy_kcal_per_mol": 2.87}
{"conformer": "4", "shape": "N4-C5-C6-C7 124°; C8-C9-O10-C11 179°", "relative_energy_kcal_per_mol": 2.90}